A relaxed molecule, calculated positions (Å). Atoms in the order of the SMILES, hydrogens last

C[S@@](=O)[C@H]1CC[C@@H](CF)C1

Positions:
C1 2.600 0.181 -1.759
S2 2.089 0.976 -0.232
O3 1.181 2.087 -0.619
C4 1.037 -0.367 0.397
C5 0.476 0.061 1.769
C6 -0.962 0.483 1.479
C7 -1.403 -0.524 0.419
C8 -2.662 -0.108 -0.292
F9 -3.007 -1.061 -1.247
C10 -0.185 -0.611 -0.508
H11 3.201 -0.696 -1.527
H12 3.197 0.911 -2.300
H13 1.721 -0.086 -2.343
H14 1.696 -1.231 0.479
H15 1.068 0.849 2.235
H16 0.485 -0.799 2.441
H17 -1.593 0.478 2.367
H18 -0.966 1.488 1.051
H19 -1.575 -1.493 0.894
H20 -3.503 -0.017 0.395
H21 -2.515 0.840 -0.813
H22 -0.255 0.198 -1.241
H23 -0.128 -1.555 -1.044